Proton affinities (calculated, gas phase, 298.15 K, ±0.6 kcal/mol):

C=CCOC(=O)c1cccc(F)c1

ion formed                 atom  proton affinity (kcal/mol)
C=CCOC(=[OH+])c1cccc(F)c1  O     202.2
C=CC[OH+]C(=O)c1cccc(F)c1  O     181.3

C=CCOC(=O)c1cccc(O)c1

ion formed                  atom  proton affinity (kcal/mol)
C=CCOC(=[OH+])c1cccc(O)c1   O     204.9
C=CC[OH+]C(=O)c1cccc(O)c1   O     185.1
C=CCOC(=O)c1cccc([OH2+])c1  O     177.0